Heats of reaction, computed (isolated molecules, 298.15 K, ±3 kJ/mol)

| reaction | type | ΔH (kJ/mol) | Gibbs energy of reaction (kJ/mol) |
| --- | --- | --- | --- |
| C=CC(C=O)CC(C=C)CCl + C=CC=C → C=CC(C=O)CC(CCl)C1CC=CCC1 | Diels-Alder reaction with 1,3-butadiene | -152 | -87 |
| C=CC(C=O)CC(C=C)CCl + BrBr → C=CC(C=O)CC(CCl)C(Br)CBr | addition of bromine to the C=C bond | -115 | -62 |
| C=CC(C=O)CC(C=C)CCl + CO → C=CC(CCl)CC(C=C)C(O)OC | addition of methanol to the carbonyl group | -49 | 8 |
| C=CC(C=O)CC(C=C)CCl + Br → C=CC(C=O)CC(CCl)CCBr | addition of hydrogen bromide to the C=C bond | -66 | -18 |
| C=CC(C=O)CC(C=C)COC + CN → C=CC(C=NC)CC(C=C)COC + O | imine formation with methylamine | -16 | -8 |
| C=CC(C=O)CC(C=C)COC + [H][H] → C=CC(COC)CC(C=O)CC | hydrogenation of the C=C bond | -127 | -86 |
| C=CC(C=O)CC(C=C)COC + O → C=CC(COC)CC(C=C)C(O)O | hydration of the carbonyl group | -30 | 19 |
| C=CC(C=O)CC(C=C)COC + OO → C=CC(COC)CC(C=C)C(=O)O + O | oxidation of the C(=O)-H group with hydrogen peroxide | -369 | -365 |
| C=CC(C=O)CC(C=C)OC(C)=O + O → C=CC(O)CC(C=C)C=O + CC(=O)O | hydrolysis of the C(=O)-O bond | 13 | 4 |
| C=CC(C=O)CC(C=C)OC(C)=O + C=CC=C → C=CC(CC(C=O)C1CC=CCC1)OC(C)=O | Diels-Alder reaction with 1,3-butadiene | -160 | -94 |
| C=CC(C=O)CC(C=C)OC(C)=O + O → C=CC(CC(C=C)C(O)O)OC(C)=O | hydration of the carbonyl group | -35 | 14 |
| C=CC(C=O)CC(C=C)OC(C)=O + [H][H] → C=CC(CC(C=O)CC)OC(C)=O | hydrogenation of the C=C bond | -126 | -87 |
| C=CC(C=O)CC(C=C)c1ccc(F)cc1 + OO → C=CC(CC(C=C)c1ccc(F)cc1)C(=O)O + O | oxidation of the C(=O)-H group with hydrogen peroxide | -367 | -360 |
| C=CC(C=O)CC(C=C)c1ccc(F)cc1 + C=CC=C → C=CC(C=O)CC(c1ccc(F)cc1)C1CC=CCC1 | Diels-Alder reaction with 1,3-butadiene | -166 | -103 |
| C=CC(C=O)CC(C=C)c1ccc(F)cc1 + [H][H] → C=CC(C=O)CC(CC)c1ccc(F)cc1 | hydrogenation of the C=C bond | -128 | -92 |
| C=CC(C=O)CC(C=C)c1ccc(F)cc1 + BrBr → C=CC(C=O)CC(c1ccc(F)cc1)C(Br)CBr | addition of bromine to the C=C bond | -127 | -77 |
| C=CC(CC#N)CC(C=C)OC + O → C=CC(CC(N)=O)CC(C=C)OC | addition of water to the C≡N bond | -68 | -21 |
| C=CC(CC#N)CC(C=C)OC + Br → C=CC(CC#N)CC(CCBr)OC | addition of hydrogen bromide to the C=C bond | -69 | -21 |
| C=CC(CC#N)CC(C=C)OC + Cl → C=CC(CC(CC#N)C(C)Cl)OC | addition of hydrogen chloride to the C=C bond | -64 | -15 |
| C=CC(CC#N)CC(C=C)OC + O → C=CC(CC#N)CC(CCO)OC | addition of water to the C=C bond | -28 | 25 |
| C=CC(CC(=O)O)CC(C=C)OC(C)=O + O → C=CC(O)CC(C=C)CC(=O)O + CC(=O)O | hydrolysis of the C(=O)-O bond | 12 | 6 |
| C=CC(CC(=O)O)CC(C=C)OC(C)=O + C=CC=C → C=CC(CC(=O)O)CC(OC(C)=O)C1CC=CCC1 | Diels-Alder reaction with 1,3-butadiene | -172 | -104 |
| C=CC(CC(=O)O)CC(C=C)OC(C)=O → C=CC(C)CC(C=C)OC(C)=O + O=C=O | loss of carbon dioxide | -31 | -77 |
| C=CC(CC(=O)O)CC(C=C)OC(C)=O + Cl → C=CC(CC(CCCl)CC(=O)O)OC(C)=O | addition of hydrogen chloride to the C=C bond | -57 | -8 |
| C=CC(CC(=O)O)CC(C=C)SC + Br → C=CC(CC(CCBr)CC(=O)O)SC | addition of hydrogen bromide to the C=C bond | -63 | -15 |
| C=CC(CC(=O)O)CC(C=C)SC + ClCl → C=CC(CC(=O)O)CC(Cl)(C=C)SC + Cl | chlorination of a saturated carbon | -114 | -108 |
| C=CC(CC(=O)O)CC(C=C)SC + C → C=CC(CC)SC + C=CCCC(=O)O | exchange of groups with methane | 17 | 5 |
| C=CC(CC(=O)O)CC(C=C)SC + [H][H] → C=CC(CC(CC)CC(=O)O)SC | hydrogenation of the C=C bond | -117 | -79 |
| C=CC(CC(C)=O)CC(C=C)[Si](C)(C)C + ClCl → C=CC(CC(C)=O)CC(C=C)[Si](C)(C)CCl + Cl | chlorination of a saturated carbon | -109 | -104 |
| C=CC(CC(C)=O)CC(C=C)[Si](C)(C)C + NO → C=CC(CC(C)=NO)CC(C=C)[Si](C)(C)C + O | oxime formation | -47 | -39 |
| C=CC(CC(C)=O)CC(C=C)[Si](C)(C)C + [H][H] → C=CC(CC(C)=O)CC(CC)[Si](C)(C)C | hydrogenation of the C=C bond | -110 | -72 |
| C=CC(CC(C)=O)CC(C=C)[Si](C)(C)C + Cl → C=CC(CC(C)=O)CC(C(C)Cl)[Si](C)(C)C | addition of hydrogen chloride to the C=C bond | -60 | -10 |